Heats of reaction, computed (isolated molecules, 298.15 K, machine-learned potential, ±3 kJ/mol)

reaction: type, reaction enthalpy (kJ/mol), Gibbs energy of reaction (kJ/mol)
CC(=O)c1ccc(S(C)(=O)=O)nc1 + [H][H] (hydrogen) ⇌ CC(O)c1ccc(S(C)(=O)=O)nc1: hydrogenation of the C=O bond, -57.4, -20.6
CC(=O)c1ccc(S(C)(=O)=O)nc1 + CN (methylamine) ⇌ CN=C(C)c1ccc(S(C)(=O)=O)nc1 + O (water): imine formation with methylamine, -5.9, -0.7
CC(=O)c1ccc(S(C)(=O)=O)nc1 + ClCl (chlorine) ⇌ CC(=O)c1cnc(S(C)(=O)=O)c(Cl)c1 + Cl (hydrogen chloride): chlorination of the aromatic ring, -99.6, -96.2
CC(=O)c1ccc(S(C)(=O)=O)nc1 + ClCl (chlorine) ⇌ CC(=O)c1ccc(S(=O)(=O)CCl)nc1 + Cl (hydrogen chloride): chlorination of a saturated carbon, -96.7, -93.1
CCCNC(=O)c1cccc(C(=O)O)c1 + ClCl (chlorine) ⇌ O=C(O)c1cccc(C(=O)NCCCCl)c1 + Cl (hydrogen chloride): chlorination of a saturated carbon, -120.0, -114.1
CCCNC(=O)c1cccc(C(=O)O)c1 + C (methane) ⇌ CCC (propane) + CNC(=O)c1cccc(C(=O)O)c1: exchange of groups with methane, 20.2, 10.5
CCCNC(=O)c1cccc(C(=O)O)c1 + ClCl (chlorine) ⇌ CCCNC(=O)c1cc(Cl)cc(C(=O)O)c1 + Cl (hydrogen chloride): chlorination of the aromatic ring, -118.4, -115.0
CCCNC(=O)c1cccc(C(=O)O)c1 + O[N+](=O)[O-] (nitric acid) ⇌ CCCNC(=O)c1cc(C(=O)O)cc([N+](=O)[O-])c1 + O (water): nitration of the aromatic ring with nitric acid, -117.8, -111.4
CC(=O)OC(NC(=O)c1ccccc1)[N+](=O)[O-] + 3 [H][H] (hydrogen) ⇌ CC(=O)OC(N)NC(=O)c1ccccc1 + 2 O (water): reduction of the nitro group with hydrogen, -471.6, -459.2
CC(=O)OC(NC(=O)c1ccccc1)[N+](=O)[O-] + ClCl (chlorine) ⇌ CC(=O)OC(Cl)(NC(=O)c1ccccc1)[N+](=O)[O-] + Cl (hydrogen chloride): chlorination of a saturated carbon, -76.4, -73.8
CC(=O)OC(NC(=O)c1ccccc1)[N+](=O)[O-] + ClCl (chlorine) ⇌ CC(=O)OC(NC(=O)c1ccccc1Cl)[N+](=O)[O-] + Cl (hydrogen chloride): chlorination of the aromatic ring, -110.0, -106.1
CC(=O)OC(NC(=O)c1ccccc1)[N+](=O)[O-] + O (water) ⇌ CC(=O)O (acetic acid) + O=C(NC(O)[N+](=O)[O-])c1ccccc1: hydrolysis of the C(=O)-O bond, -5.7, -13.2
COCCOC(=O)OC[N+](=O)[O-] + 3 [H][H] (hydrogen) ⇌ COCCOC(=O)OCN + 2 O (water): reduction of the nitro group with hydrogen, -464.2, -452.9
COCCOC(=O)OC[N+](=O)[O-] + O (water) ⇌ COCCO + O=C(O)OC[N+](=O)[O-]: hydrolysis of the C(=O)-O bond, 11.9, 5.5
COCCOC(=O)OC[N+](=O)[O-] + O (water) ⇌ COCCOC(=O)O + O=[N+]([O-])CO: hydrolysis of the C(=O)-O bond, -1.2, -9.3
COCCOC(=O)OC[N+](=O)[O-] + C (methane) ⇌ CCOC + COC(=O)OC[N+](=O)[O-]: exchange of groups with methane, 16.7, 6.3